Relaxed molecules: calculated positions (Å); atoms in no particular order

atom x y z
H1 -0.993 -3.198 -3.034
C2 0.965 -0.593 0.427
H3 1.577 -1.393 0.030
H4 0.304 -0.121 -2.068
H5 2.981 1.612 3.241
O6 -2.283 -0.231 -2.055
C7 -1.290 -1.202 -2.072
H8 -0.383 -2.548 -0.677
O9 -2.740 -2.350 -3.587
C10 -1.041 -1.679 -0.638
H11 2.865 3.385 3.263
H12 3.243 2.542 1.746
H13 -1.996 -1.987 -0.213
C14 -1.171 0.443 0.732
C15 2.675 2.493 2.676
C16 1.578 0.420 1.168
O17 -0.101 -0.753 -2.673
C18 -0.580 1.451 1.469
H19 2.644 0.388 1.327
O20 1.283 2.481 2.425
C21 0.800 1.446 1.691
H22 -2.818 -0.360 -2.849
C23 -0.406 -0.603 0.199
C24 -1.707 -2.362 -2.968
H25 -1.167 2.258 1.885
H26 -2.237 0.462 0.555

Bonds of each atom but hydrogen, with their lengths:
C2: H3 1.083, C16 1.397, C23 1.390
O6: C7 1.389, H22 0.966
C7: O6 1.389, C10 1.532, O17 1.406, C24 1.524
O9: C24 1.204
C10: C7 1.532, H8 1.091, H13 1.090, C23 1.504
C14: C18 1.381, C23 1.401, H26 1.081
C15: H5 1.090, H11 1.085, H12 1.091, O20 1.414
C16: C2 1.397, H19 1.078, C21 1.390
O17: H4 0.964, C7 1.406
C18: C14 1.381, C21 1.398, H25 1.081
O20: C15 1.414, C21 1.358
C21: C16 1.390, C18 1.398, O20 1.358
C23: C2 1.390, C10 1.504, C14 1.401
C24: H1 1.101, C7 1.524, O9 1.204

Double bond: O9=C24
Aromatic bonds: C2:C16, C2:C23, C14:C18, C14:C23, C16:C21, C18:C21

SMILES: COc1ccc(CC(O)(O)C=O)cc1

Atoms in the order of the SMILES: C15, O20, C21, C16, C2, C23, C10, C7, O17, O6, C24, O9, C14, C18

atom x y z
H1 0.075 -1.521 -0.413
C2 2.299 -2.191 0.018
C3 -0.244 -0.509 -0.215
H4 -1.809 -1.763 -1.815
N5 -2.294 -0.985 -1.400
C6 -1.478 -0.092 -0.713
C7 1.861 -0.005 1.077
H8 -1.473 3.080 0.486
C9 -1.913 1.213 -0.457
C10 -1.126 2.076 0.290
H11 3.577 -1.174 1.370
C12 2.624 -1.094 0.869
H13 2.286 0.734 1.746
H14 0.709 2.331 1.376
H15 -2.873 1.539 -0.835
H16 -2.940 -0.559 -2.042
N17 2.069 -3.099 -0.666
C18 0.099 1.657 0.791
C19 0.554 0.359 0.534

Bonds of each atom but hydrogen, with their lengths:
C2: C12 1.426, N17 1.160
C3: H1 1.079, C6 1.395, C19 1.397
N5: H4 1.006, C6 1.391, H16 1.005
C6: C3 1.395, N5 1.391, C9 1.399
C7: C12 1.346, H13 1.084, C19 1.461
C9: C6 1.399, C10 1.386, H15 1.082
C10: H8 1.080, C9 1.386, C18 1.388
C12: C2 1.426, C7 1.346, H11 1.080
N17: C2 1.160
C18: C10 1.388, H14 1.081, C19 1.399
C19: C3 1.397, C7 1.461, C18 1.399

Double bond: C7=C12
Triple bond: C2#N17
Aromatic bonds: C3:C6, C3:C19, C6:C9, C9:C10, C10:C18, C18:C19

SMILES: N#C/C=C\c1cccc(N)c1

Atoms in the order of the SMILES: N17, C2, C12, C7, C19, C18, C10, C9, C6, N5, C3

atom x y z
H1 0.909 -3.195 -2.355
H2 -0.001 2.379 0.798
H3 0.722 0.289 -2.664
H4 0.192 -1.080 0.446
H5 -2.337 1.814 2.540
O6 1.049 -0.643 -2.747
H7 -0.685 2.166 3.094
F8 2.682 -2.652 -1.642
F9 1.003 -3.213 -0.364
C10 0.318 -0.563 -0.489
C11 0.864 -1.190 -1.556
C12 -1.364 1.374 2.769
O13 -0.842 0.689 1.650
H14 -1.630 1.985 0.237
C15 1.333 -2.621 -1.532
C16 -0.089 0.817 -0.625
O17 0.032 1.443 -1.684
C18 -0.677 1.549 0.557
H19 -1.477 0.646 3.567

Bonds of each atom but hydrogen, with their lengths:
O6: H3 0.991, C11 1.324
F8: C15 1.354
F9: C15 1.350
C10: H4 1.076, C11 1.353, C16 1.445
C11: O6 1.324, C10 1.353, C15 1.506
C12: H5 1.092, H7 1.093, O13 1.412, H19 1.086
O13: C12 1.412, C18 1.401
C15: H1 1.089, F8 1.354, F9 1.350, C11 1.506
C16: C10 1.445, O17 1.236, C18 1.510
O17: C16 1.236
C18: H2 1.097, O13 1.401, H14 1.096, C16 1.510

Double bonds: C10=C11, C16=O17

SMILES: COCC(=O)/C=C(\O)C(F)F

Atoms in the order of the SMILES: C12, O13, C18, C16, O17, C10, C11, O6, C15, F8, F9

atom x y z
H1 0.126 -0.795 2.109
O2 0.141 1.945 1.321
H3 -2.119 3.493 -0.401
H4 -1.502 0.316 -0.735
C5 2.134 -0.215 -0.555
C6 1.466 1.384 1.276
C7 0.607 -2.239 0.600
S8 0.510 2.904 -1.116
C9 -2.635 1.625 0.574
C10 0.674 -0.986 1.195
H11 0.017 -3.026 1.043
H12 -1.873 3.491 1.353
F13 0.764 -3.717 -2.491
H14 -3.191 -0.143 -0.542
C15 -2.515 0.705 -0.633
H16 2.133 2.064 0.753
H17 -2.757 1.236 -1.554
C18 -0.333 2.569 0.238
C19 -1.784 2.895 0.443
H20 -3.672 1.933 0.707
H21 2.621 -1.659 -2.067
C22 1.314 -2.474 -0.574
H23 1.752 1.307 2.322
C24 1.433 0.033 0.623
C25 2.080 -1.467 -1.151
F26 0.504 -4.688 -0.586
C27 1.262 -3.811 -1.251
H28 2.704 0.580 -1.012
F29 2.482 -4.351 -1.369
H30 -2.343 1.093 1.480

Bonds of each atom but hydrogen, with their lengths:
O2: C6 1.440, C18 1.337
C5: C24 1.393, C25 1.388, H28 1.080
C6: O2 1.440, H16 1.087, H23 1.087, C24 1.501
C7: C10 1.389, H11 1.079, C22 1.390
S8: C18 1.630
C9: C15 1.522, C19 1.534, H20 1.090, H30 1.090
C10: H1 1.083, C7 1.389, C24 1.393
F13: C27 1.340
C15: H4 1.090, C9 1.522, H14 1.088, H17 1.090
C18: O2 1.337, S8 1.630, C19 1.501
C19: H3 1.087, C9 1.534, H12 1.091, C18 1.501
C22: C7 1.390, C25 1.391, C27 1.500
C24: C5 1.393, C6 1.501, C10 1.393
C25: C5 1.388, H21 1.081, C22 1.391
F26: C27 1.336
C27: F13 1.340, C22 1.500, F26 1.336, F29 1.339
F29: C27 1.339

Double bond: S8=C18
Aromatic bonds: C5:C24, C5:C25, C7:C10, C7:C22, C10:C24, C22:C25

SMILES: CCCC(=S)OCc1ccc(C(F)(F)F)cc1

Atoms in the order of the SMILES: C15, C9, C19, C18, S8, O2, C6, C24, C10, C7, C22, C27, F13, F26, F29, C25, C5